## Conformers, calculated (isolated molecules, atoms numbered as in the SMILES, hydrogens last, machine-learned potential, ±0.4 kJ/mol)

### OCC/C=C/C=C\C=C/Br

conformer  shape                                                                                           relative energy (kJ/mol)
1          H11-O1-C2-C3 52°; O1-C2-C3-C4 -64°; C2-C3-C4-C5 108°; C4-C5-C6-C7 -179°; C6-C7-C8-C9 178°       0.0
2          H11-O1-C2-C3 -176°; O1-C2-C3-C4 64°; C2-C3-C4-C5 121°; C4-C5-C6-C7 180°; C6-C7-C8-C9 -180°      4.5
3          H11-O1-C2-C3 -180°; O1-C2-C3-C4 -177°; C2-C3-C4-C5 -116°; C4-C5-C6-C7 -180°; C6-C7-C8-C9 -180°  5.4
4          H11-O1-C2-C3 74°; O1-C2-C3-C4 -62°; C2-C3-C4-C5 -111°; C4-C5-C6-C7 180°; C6-C7-C8-C9 -180°      5.9
5          H11-O1-C2-C3 65°; O1-C2-C3-C4 175°; C2-C3-C4-C5 116°; C4-C5-C6-C7 -180°; C6-C7-C8-C9 179°       6.0

### OCC/C=C/C=C/C=C/C1CCC1

conformer  shape                                                                                          relative energy (kJ/mol)
1          H14-O1-C2-C3 -49°; O1-C2-C3-C4 63°; C2-C3-C4-C5 -105°; C4-C5-C6-C7 -179°; C6-C7-C8-C9 -179°    0.0
2          H14-O1-C2-C3 -50°; O1-C2-C3-C4 63°; C2-C3-C4-C5 -105°; C4-C5-C6-C7 -179°; C6-C7-C8-C9 -180°    4.4
3          H14-O1-C2-C3 50°; O1-C2-C3-C4 -66°; C2-C3-C4-C5 -14°; C4-C5-C6-C7 179°; C6-C7-C8-C9 180°       6.0
4          H14-O1-C2-C3 -64°; O1-C2-C3-C4 -175°; C2-C3-C4-C5 -114°; C4-C5-C6-C7 -180°; C6-C7-C8-C9 -180°  6.4
5          H14-O1-C2-C3 63°; O1-C2-C3-C4 -179°; C2-C3-C4-C5 -114°; C4-C5-C6-C7 180°; C6-C7-C8-C9 180°     6.7

### OCC/C=C/C=C/C=C\C1CCC1

conformer  shape                                                                                       relative energy (kJ/mol)
1          H14-O1-C2-C3 51°; O1-C2-C3-C4 -64°; C2-C3-C4-C5 107°; C4-C5-C6-C7 -180°; C6-C7-C8-C9 180°   0.0
2          H14-O1-C2-C3 -49°; O1-C2-C3-C4 65°; C2-C3-C4-C5 15°; C4-C5-C6-C7 180°; C6-C7-C8-C9 179°     6.0
3          H14-O1-C2-C3 72°; O1-C2-C3-C4 -61°; C2-C3-C4-C5 -110°; C4-C5-C6-C7 180°; C6-C7-C8-C9 -180°  6.2
4          H14-O1-C2-C3 64°; O1-C2-C3-C4 175°; C2-C3-C4-C5 115°; C4-C5-C6-C7 180°; C6-C7-C8-C9 179°    6.4
5          H14-O1-C2-C3 -54°; O1-C2-C3-C4 -59°; C2-C3-C4-C5 122°; C4-C5-C6-C7 179°; C6-C7-C8-C9 179°   8.5

### OCC/C=C/C=C\C=C/C1CCC1

conformer  shape                                                                                       relative energy (kJ/mol)
1          H14-O1-C2-C3 178°; O1-C2-C3-C4 176°; C2-C3-C4-C5 116°; C4-C5-C6-C7 180°; C6-C7-C8-C9 -179°  0.0
2          H14-O1-C2-C3 -71°; O1-C2-C3-C4 60°; C2-C3-C4-C5 108°; C4-C5-C6-C7 180°; C6-C7-C8-C9 -180°   0.1
3          H14-O1-C2-C3 72°; O1-C2-C3-C4 -61°; C2-C3-C4-C5 -113°; C4-C5-C6-C7 179°; C6-C7-C8-C9 -180°  0.2
4          H14-O1-C2-C3 68°; O1-C2-C3-C4 63°; C2-C3-C4-C5 124°; C4-C5-C6-C7 -180°; C6-C7-C8-C9 -180°   0.9
5          H14-O1-C2-C3 -58°; O1-C2-C3-C4 -65°; C2-C3-C4-C5 7°; C4-C5-C6-C7 -179°; C6-C7-C8-C9 -179°   3.2

### OCC/C=C/C=C/C=C/Cl

conformer  shape                                                                                        relative energy (kJ/mol)
1          H11-O1-C2-C3 52°; O1-C2-C3-C4 -64°; C2-C3-C4-C5 108°; C4-C5-C6-C7 -179°; C6-C7-C8-C9 -179°   0.0
2          H11-O1-C2-C3 -177°; O1-C2-C3-C4 64°; C2-C3-C4-C5 121°; C4-C5-C6-C7 180°; C6-C7-C8-C9 180°    4.6
3          H11-O1-C2-C3 179°; O1-C2-C3-C4 177°; C2-C3-C4-C5 116°; C4-C5-C6-C7 -180°; C6-C7-C8-C9 -180°  5.5
4          H11-O1-C2-C3 65°; O1-C2-C3-C4 175°; C2-C3-C4-C5 116°; C4-C5-C6-C7 -179°; C6-C7-C8-C9 -179°   6.0
5          H11-O1-C2-C3 -179°; O1-C2-C3-C4 180°; C2-C3-C4-C5 1°; C4-C5-C6-C7 -180°; C6-C7-C8-C9 -180°   8.2

### OCC/C=C/C=C/C=C\Cl

conformer  shape                                                                                         relative energy (kJ/mol)
1          H11-O1-C2-C3 176°; O1-C2-C3-C4 -64°; C2-C3-C4-C5 -121°; C4-C5-C6-C7 -180°; C6-C7-C8-C9 -179°  0.0
2          H11-O1-C2-C3 73°; O1-C2-C3-C4 -62°; C2-C3-C4-C5 -111°; C4-C5-C6-C7 180°; C6-C7-C8-C9 -180°    1.4
3          H11-O1-C2-C3 62°; O1-C2-C3-C4 -180°; C2-C3-C4-C5 -117°; C4-C5-C6-C7 179°; C6-C7-C8-C9 180°    1.8
4          H11-O1-C2-C3 -180°; O1-C2-C3-C4 180°; C2-C3-C4-C5 0°; C4-C5-C6-C7 -180°; C6-C7-C8-C9 -180°    3.5
5          H11-O1-C2-C3 176°; O1-C2-C3-C4 69°; C2-C3-C4-C5 -6°; C4-C5-C6-C7 -180°; C6-C7-C8-C9 -180°     4.8